Electron affinities of radicals, computed (gas phase, 298.15 K, from a machine-learned potential, ±1.7 kJ/mol)

radical: anion; electron affinity (kJ/mol)
CC(O)=C[O]: CC(O)=C[O-]; 124
CC([O])=CO: CC([O-])=CO; 132
C[N]C(=O)CC1CO1: C[N-]C(=O)CC1CO1; 274